**Geometry, computed (isolated molecules, Å, at the energy minimum)**

c1ccc(Oc2ccncn2)cc1, C10H8N2O

Rotational constants (GHz): 2.451, 0.451, 0.426

21
c1ccc(Oc2ccncn2)cc1
C 1.862 2.878 0.495
C 1.918 2.093 -0.653
C 1.432 0.792 -0.638
C 0.887 0.296 0.536
O 0.466 -1.031 0.608
C -0.647 -1.390 -0.060
C -0.996 -2.743 -0.026
C -2.144 -3.083 -0.704
N -2.896 -2.187 -1.366
C -2.455 -0.940 -1.320
N -1.361 -0.484 -0.697
C 0.823 1.058 1.688
C 1.317 2.359 1.663
H 2.242 3.889 0.478
H 2.341 2.493 -1.563
H 1.465 0.170 -1.520
H -0.393 -3.462 0.505
H -2.488 -4.108 -0.727
H -3.041 -0.196 -1.843
H 0.396 0.632 2.584
H 1.273 2.963 2.558

CO/C=C(/C1CC1)C(C)(C)C, C10H18O

Rotational constants (GHz): 1.201, 0.960, 0.629

29
CO/C=C(/C1CC1)C(C)(C)C
C 1.424 -1.270 2.986
O 0.621 -1.213 1.822
C 1.047 -0.286 0.915
C 0.361 0.054 -0.183
C 0.941 1.100 -1.072
C 1.856 2.175 -0.558
C 0.455 2.525 -0.980
C -0.983 -0.576 -0.554
C -1.491 -0.066 -1.904
C -0.845 -2.100 -0.652
C -2.026 -0.222 0.513
H 1.025 -2.067 3.605
H 1.383 -0.328 3.536
H 2.462 -1.495 2.733
H 2.010 0.161 1.135
H 1.156 0.773 -2.082
H 2.668 2.484 -1.198
H 2.075 2.207 0.497
H 0.315 3.079 -1.896
H -0.251 2.746 -0.193
H -2.449 -0.538 -2.123
H -1.636 1.013 -1.901
H -0.804 -0.318 -2.713
H -1.801 -2.540 -0.942
H -0.537 -2.532 0.296
H -0.105 -2.367 -1.408
H -2.987 -0.675 0.262
H -1.719 -0.581 1.493
H -2.164 0.859 0.567

CO/C=C(\C1CC1)C(C)(C)C, C10H18O

Rotational constants (GHz): 1.372, 0.843, 0.622

29
CO/C=C(\C1CC1)C(C)(C)C
C -2.367 0.315 -2.617
O -2.008 0.021 -1.281
C -0.768 0.496 -0.944
C -0.048 -0.002 0.068
C -0.488 -1.152 0.907
C -1.256 -2.335 0.366
C -1.923 -1.386 1.316
C 1.298 0.615 0.434
C 1.681 1.790 -0.462
C 2.398 -0.447 0.302
C 1.253 1.126 1.880
H -3.388 -0.026 -2.755
H -2.317 1.390 -2.807
H -1.712 -0.202 -3.321
H -0.431 1.333 -1.541
H 0.224 -1.420 1.673
H -0.970 -3.310 0.731
H -1.565 -2.293 -0.665
H -2.665 -0.723 0.903
H -2.097 -1.712 2.330
H 2.650 2.178 -0.146
H 0.958 2.603 -0.390
H 1.767 1.490 -1.506
H 2.206 -1.316 0.931
H 2.473 -0.789 -0.731
H 3.360 -0.027 0.597
H 0.505 1.913 1.982
H 2.225 1.536 2.161
H 1.008 0.334 2.586

C=C[C@H](OC/C=C/Cl)c1cccs1, C10H11ClOS

Rotational constants (GHz): 0.826, 0.382, 0.299

24
C=C[C@H](OC/C=C/Cl)c1cccs1
C -1.450 2.648 1.629
C -0.314 2.142 1.156
C -0.223 0.959 0.238
O -1.538 0.518 -0.054
C -1.596 -0.565 -0.969
C -1.110 -0.188 -2.334
C -0.098 -0.825 -2.911
Cl 0.481 -0.438 -4.490
C 0.622 -0.135 0.832
C 1.796 -0.640 0.346
C 2.326 -1.686 1.152
C 1.530 -1.957 2.228
S 0.152 -0.941 2.276
H -2.404 2.222 1.360
H -1.436 3.499 2.295
H 0.641 2.570 1.434
H 0.282 1.268 -0.687
H -1.028 -1.421 -0.591
H -2.648 -0.841 -1.004
H -1.605 0.630 -2.843
H 0.438 -1.636 -2.438
H 2.259 -0.271 -0.558
H 3.243 -2.212 0.940
H 1.680 -2.699 2.993

C=C[C@H](OC/C=C\Cl)c1cccs1, C10H11ClOS

Rotational constants (GHz): 0.833, 0.464, 0.368

24
C=C[C@H](OC/C=C\Cl)c1cccs1
C -2.842 0.541 -1.256
C -2.057 1.090 -0.334
C -0.704 0.575 0.070
O 0.144 1.719 0.148
C 1.362 1.456 0.834
C 1.144 1.413 2.314
C 1.321 0.366 3.114
Cl 1.865 -1.183 2.573
C -0.134 -0.465 -0.845
C -0.025 -1.810 -0.627
C 0.558 -2.503 -1.724
C 0.888 -1.661 -2.747
S 0.489 -0.035 -2.390
H -2.535 -0.332 -1.814
H -3.816 0.957 -1.471
H -2.377 1.967 0.214
H -0.790 0.121 1.066
H 2.021 2.284 0.580
H 1.814 0.529 0.477
H 0.785 2.323 2.780
H 1.140 0.400 4.177
H -0.343 -2.279 0.292
H 0.734 -3.567 -1.746
H 1.357 -1.908 -3.685

C[Si](C)(C)[C@@H]1[C@H]2[C@H](C(F)F)[C@H]21, C8H14F2Si

Rotational constants (GHz): 2.169, 0.384, 0.370

25
C[Si](C)(C)[C@@H]1[C@H]2[C@H](C(F)F)[C@H]21
C -2.214 -0.559 0.164
Si -1.013 0.094 -1.109
C -1.553 1.779 -1.701
C -0.897 -1.083 -2.552
C 0.679 0.246 -0.325
C 1.122 -0.743 0.716
C 2.176 0.088 1.377
C 2.517 -0.243 2.789
F 3.482 -1.200 2.834
F 3.023 0.849 3.424
C 0.814 0.649 1.117
H -2.296 0.109 1.022
H -1.917 -1.542 0.532
H -3.210 -0.659 -0.271
H -2.527 1.730 -2.190
H -1.630 2.482 -0.871
H -0.842 2.188 -2.420
H -1.857 -1.176 -3.062
H -0.165 -0.734 -3.283
H -0.592 -2.077 -2.225
H 1.472 0.610 -0.983
H 0.671 -1.661 1.048
H 3.019 0.443 0.789
H 1.660 -0.600 3.363
H 0.080 1.008 1.816